Geometry (computed, gas phase, Å, at the energy minimum)

C#CN(c1nc(N(C)C)no1)S(=O)(=O)c1ccoc1C(N)=O, C11H11N5O5S

33
C#CN(c1nc(N(C)C)no1)S(=O)(=O)c1ccoc1C(N)=O
H 1.4796 0.9477 -2.3877
O -3.8258 1.7102 -0.4328
C -2.2587 -0.2022 -1.0980
C -2.3124 1.0836 1.8555
H -3.4434 0.2262 3.6167
H -3.0992 -3.3672 -1.1908
O 1.1359 -1.4181 -1.6798
C -0.2637 1.4361 0.7688
H 4.0207 -0.0104 -0.4556
C 2.4539 -1.4859 1.3901
C 3.9903 0.2725 0.6011
N 0.5172 0.6600 -2.3429
H 2.3500 -2.0006 0.4328
O -1.4452 -2.1986 -1.5865
C 0.2792 -0.5722 -1.8592
H 1.5408 -1.6129 1.9616
H -4.2765 -0.9700 -0.4960
H 4.1613 1.3421 0.6838
H 3.2853 -1.9110 1.9479
C -3.2838 -1.1694 -0.8557
C -1.1496 -0.8874 -1.5373
C -2.7304 -2.3590 -1.1827
C -2.9153 0.6205 2.7853
N -1.6548 1.6282 0.7920
H 4.7754 -0.2588 1.1332
H -0.1987 1.3688 -2.3588
N 2.7157 -0.0654 1.2051
C 1.6739 0.7363 0.8910
O -1.7186 2.2852 -1.6144
N 1.8086 1.9045 0.2848
S -2.4587 1.4761 -0.7092
N 0.3701 0.3978 1.1973
O 0.4764 2.3931 0.2402

Rotational constants (GHz): 0.420, 0.255, 0.219

C[Si](C)(C)CBB(O)O, C4H14B2O2Si

23
C[Si](C)(C)CBB(O)O
H -0.0467 -0.2936 -2.0101
O 2.7846 2.2025 -1.6248
B 2.3120 1.3065 -0.6991
H -0.1332 0.8783 2.1194
H -1.9816 -2.6689 0.9223
O 3.0106 0.1403 -0.5709
B 0.9266 1.5722 0.2829
H 0.2848 2.5807 0.1552
C -2.4017 0.4464 0.0547
H -2.2111 1.3087 -0.5852
H -3.1727 -0.1612 -0.4220
C -1.2283 -2.0365 1.3955
C -0.1645 -1.1250 -1.3123
H 2.2490 2.9948 -1.6619
H -1.6078 -1.7346 2.3722
H 3.7632 0.1084 -1.1682
Si -0.8486 -0.5531 0.3282
H -2.8050 0.8157 0.9987
H 0.8141 -1.5890 -1.1860
C 0.4297 0.5079 1.2594
H -0.8326 -1.8529 -1.7759
H -0.3347 -2.6410 1.5548
H 1.1940 -0.2065 1.5731

Rotational constants (GHz): 2.225, 0.691, 0.655

Cc1ccnc([C@@H]2CO2)n1, C7H8N2O

18
Cc1ccnc([C@@H]2CO2)n1
C -1.9797 -1.5303 0.9042
H 2.6058 1.6047 -0.5633
O 2.7195 0.3064 1.1170
C -1.2175 1.6218 -1.0179
N 0.1128 1.6721 -0.9169
H 3.9525 -0.5255 -0.3970
C 2.9365 -0.5143 -0.0247
H -1.6878 2.4227 -1.5737
H -3.0444 0.5915 -0.5335
C -1.9684 0.6100 -0.4467
H -1.9488 -1.3975 1.9854
H -3.0184 -1.5989 0.5902
C 0.6760 0.6733 -0.2350
H -1.4661 -2.4609 0.6747
C -1.2795 -0.3881 0.2393
N 0.0513 -0.3568 0.3364
C 2.1580 0.7223 -0.1265
H 2.3981 -1.4525 -0.0119

Rotational constants (GHz): 2.528, 1.046, 0.782

O=C=C(CCF)C1CCC1, C8H11FO

21
O=C=C(CCF)C1CCC1
O -0.9047 1.9397 2.5025
C -0.5547 -0.0644 -0.3097
C 1.5971 -1.6654 1.6031
H 0.6231 1.2763 -1.5696
H -1.5138 1.4209 -2.8566
H 0.7027 -0.3980 -2.1694
F 1.2187 -2.4321 0.5064
H 0.9134 -1.9008 2.4178
H 2.6091 -1.9667 1.8731
C -1.3525 0.5723 -2.1972
C 1.5490 -0.1954 1.2502
C 0.0787 0.3366 -1.6659
C -0.4010 1.1762 1.7771
C 0.1638 0.3227 0.9523
H -1.7890 1.7392 -0.4022
H 1.9916 0.3569 2.0813
C -1.8273 0.7002 -0.7331
H -1.7528 -0.3250 -2.6654
H -0.7514 -1.1370 -0.3142
H 2.1889 -0.0288 0.3798
H -2.7890 0.2727 -0.4602

Rotational constants (GHz): 1.447, 1.082, 0.692

COc1cccc(NCCN)c1, C9H14N2O

26
COc1cccc(NCCN)c1
C 2.4316 -0.8063 -1.1514
H 1.9519 1.0485 1.6643
N -0.5983 1.1114 1.0381
C -1.9907 0.7842 0.8409
H -2.3088 1.0933 -0.1560
H -0.3845 1.2129 2.0196
C 1.6967 -2.1705 -3.4614
C 2.7105 -0.1110 0.0294
H -3.8822 1.3014 1.6919
H -2.6746 2.5882 1.7512
H -0.9175 -0.3294 -1.2307
O 0.7008 -1.5126 -2.7059
C -2.8249 1.5158 1.8747
H 2.1914 -2.9451 -2.8731
C 0.3820 0.4473 0.3159
C 0.0908 -0.2477 -0.8536
H 1.1833 -2.6263 -4.3016
H -2.1704 -0.2987 0.9174
C 1.7160 0.5079 0.7574
H 2.4441 -1.4662 -3.8307
H -2.8049 1.7464 3.9137
H 3.7330 -0.0576 0.3768
C 1.1122 -0.8651 -1.5799
N -2.3739 1.1537 3.2187
H 3.2298 -1.2774 -1.7013
H -2.6434 0.2028 3.4355

Rotational constants (GHz): 2.117, 0.426, 0.365

COC(=O)[C@@H]1CCC=C1[SiH3], C7H12O2Si

22
COC(=O)[C@@H]1CCC=C1[SiH3]
H -1.5864 1.4915 2.4255
H 0.5733 -2.7187 -0.8403
H 1.1842 0.6831 1.2421
C 0.8150 -0.0341 0.5080
H -1.5377 -2.4492 0.8519
O 0.1854 1.8969 -0.6685
C 1.6561 -1.3164 0.4459
H -0.4949 3.5480 -1.6019
H -0.7012 2.0413 -2.5391
Si -2.0141 0.5351 1.3850
H 0.9153 -3.3637 0.7577
H 2.1471 -1.4533 1.4084
C -0.6447 -1.8582 0.6937
C 0.7333 0.6784 -0.8215
H 2.4174 -1.2634 -0.3278
H -3.0669 -0.3469 1.9273
C -0.5860 -0.5294 0.8675
C 0.6503 -2.4556 0.2170
H -2.5735 1.2999 0.2535
C -0.0381 2.6084 -1.8909
O 1.0625 0.2267 -1.8881
H 0.9037 2.7797 -2.4054

Rotational constants (GHz): 1.362, 1.068, 0.674